# Calculated conformers (gas phase, atoms numbered as in the SMILES, hydrogens last, ±0.004 eV)

## C=C(C)/C=C/B(O)O

conformer: shape, energy above the lowest (eV)
1: C1-C2-C4-C5 180°; C4-C5-B6-O7 -1°; C5-B6-O7-H16 180°; C5-B6-O8-H17 0°, 0.000
2: C1-C2-C4-C5 180°; C4-C5-B6-O7 3°; C5-B6-O7-H16 1°; C5-B6-O8-H17 -180°, 0.012
3: C1-C2-C4-C5 180°; C4-C5-B6-O7 -2°; C5-B6-O7-H16 -180°; C5-B6-O8-H17 -180°, 0.108

17
C=C(C)/C=C/B(O)O conformer 1, 0.000 eV
C 1.47 0.25 -2.23
C 0.41 0.00 -1.45
C -0.91 -0.43 -2.01
C 0.54 0.15 -0.00
C -0.43 -0.06 0.91
B -0.19 0.13 2.43
O 1.05 0.50 2.86
O -1.16 -0.05 3.37
H 1.41 0.16 -3.31
H 2.41 0.56 -1.81
H -1.20 -1.40 -1.63
H -1.70 0.28 -1.74
H -0.87 -0.48 -3.10
H 1.52 0.46 0.35
H -1.41 -0.37 0.54
H 1.07 0.59 3.82
H -2.01 -0.31 3.00

17
C=C(C)/C=C/B(O)O conformer 2, 0.012 eV
C -1.50 -2.08 -0.64
C -0.40 -1.39 -0.30
C 0.92 -2.07 -0.10
C -0.48 0.05 -0.10
C 0.54 0.86 0.25
B 0.40 2.40 0.44
O -0.77 3.10 0.33
O 1.53 3.11 0.73
H -1.48 -3.15 -0.79
H -2.44 -1.57 -0.78
H 1.68 -1.66 -0.77
H 1.29 -1.93 0.92
H 0.84 -3.14 -0.29
H -1.47 0.47 -0.28
H 1.51 0.42 0.41
H -1.53 2.54 0.13
H 1.35 4.04 0.82

17
C=C(C)/C=C/B(O)O conformer 3, 0.108 eV
C -2.63 0.20 0.65
C -1.49 -0.38 0.24
C -1.43 -1.83 -0.14
C -0.27 0.42 0.16
C 0.94 -0.04 -0.22
B 2.19 0.87 -0.28
O 2.06 2.20 0.05
O 3.38 0.30 -0.65
H -3.55 -0.36 0.71
H -2.65 1.25 0.92
H -1.10 -1.95 -1.17
H -0.72 -2.36 0.49
H -2.41 -2.29 -0.03
H -0.36 1.46 0.44
H 1.04 -1.08 -0.50
H 2.87 2.71 -0.01
H 4.13 0.89 -0.67

## C=C(C)/C=C/C(=C)C(C)(C)C

1: C1-C2-C4-C5 180°; C4-C5-C6-C7 37°; C5-C6-C8-C9 55°, 0.000
2: C1-C2-C4-C5 37°; C4-C5-C6-C7 40°; C5-C6-C8-C9 175°, 0.128
3: C1-C2-C4-C5 34°; C4-C5-C6-C7 -41°; C5-C6-C8-C9 65°, 0.140